Enthalpies of isomers (calculated, gas phase, 298.15 K, ±0.2 kcal/mol)

C14H18

isomer                           enthalpy above the lowest of these (kcal/mol)
C=C[C@@H]1CC[C@@H](Cc2ccccc2)C1  0.3
C=C[C@@H]1CC[C@H](Cc2ccccc2)C1   0.0

C5H13NSi

isomer                      enthalpy above the lowest of these (kcal/mol)
CN(C)[C@@H]1C[C@@H]1[SiH3]  45.4
NC[C@@H]1CC[C@@H]1[SiH3]    36.1
CC(C)[C@@H]1C[N@@]1[SiH3]   26.6
C[Si](C)(C)[C@@H]1CN1       13.5
C[Si](C)(C)N1CC1            0.0

C4H6BNO4

isomer               enthalpy above the lowest of these (kcal/mol)
O=C/C=N\C(=O)CB(O)O  2.2
O=C/C=N/C(=O)CB(O)O  0.0

C6H11FO4

isomer                        enthalpy above the lowest of these (kcal/mol)
O=C(O)C[C@@H](O)[C@H](O)CCF   0.7
O=C(O)C[C@@H](O)[C@@H](O)CCF  0.0